## Conformers, calculated (gas phase, atoms numbered as in the SMILES, hydrogens last, machine-learned potential, ±0.4 kJ/mol)

### OC/N=C\B(O)O

conformer: shape | ΔE (kJ/mol)
- 1: H8-O1-C2-N3 -58°; O1-C2-N3-C4 -71°; N3-C4-B5-O6 33°; C4-B5-O6-H12 0°; C4-B5-O7-H13 -179°; hydrogen bond O6-H···O1 1.81 Å | 0.0
- 2: H8-O1-C2-N3 30°; O1-C2-N3-C4 159°; N3-C4-B5-O6 -155°; C4-B5-O6-H12 -179°; C4-B5-O7-H13 1° | 17.0
- 3: H8-O1-C2-N3 30°; O1-C2-N3-C4 166°; N3-C4-B5-O6 -174°; C4-B5-O6-H12 -180°; C4-B5-O7-H13 179° | 23.5
- 4: H8-O1-C2-N3 80°; O1-C2-N3-C4 -70°; N3-C4-B5-O6 -167°; C4-B5-O6-H12 -180°; C4-B5-O7-H13 -180°; hydrogen bond O1-H···O7 1.98 Å | 30.8

### OC/N=C\C(F)F

- 1: H8-O1-C2-N3 78°; O1-C2-N3-C4 -3°; N3-C4-C5-F6 174° | 0.0
- 2: H8-O1-C2-N3 -2°; O1-C2-N3-C4 -180°; N3-C4-C5-F6 -122° | 10.3
- 3: H8-O1-C2-N3 44°; O1-C2-N3-C4 154°; N3-C4-C5-F6 46° | 12.0